One bond to hydrogen stretched or pressed: calculated positions (Å) and forces (eV/Å, ±0.009); atoms in the order of the SMILES, hydrogens last

molecule	bond	relaxed length (Å)	length (Å)	force on H, away from its neighbour (eV/Å)	energy above the relaxed shape (eV)
C=C/C=C(/C(=O)Cl)c1cccs1	C1–H14	1.082	1.298	-4.181	0.553

# C=C/C=C(/C(=O)Cl)c1cccs1

{"atoms": ["C", "C", "C", "C", "C", "O", "Cl", "C", "C", "C", "C", "S", "H", "H", "H", "H", "H", "H", "H"],
 "positions": [[1.59, -1.044, -2.814], [0.889, -0.676, -1.733], [1.435, -0.785, -0.399], [0.794, -0.413, 0.731], [1.537, -0.626, 2.004], [2.601, -1.145, 2.111], [0.7, -0.013, 3.446], [-0.551, 0.183, 0.725], [-0.889, 1.49, 0.501], [-2.29, 1.717, 0.569], [-2.988, 0.574, 0.836], [-1.952, -0.775, 1.007], [1.174, -0.963, -3.807], [2.797, -1.509, -2.703], [-0.116, -0.286, -1.836], [2.432, -1.197, -0.296], [-0.154, 2.258, 0.311], [-2.755, 2.679, 0.426], [-4.054, 0.454, 0.939]],
 "forces": [[3.457, -1.33, 0.341], [0.279, -0.107, 0.084], [-0.018, 0.015, 0.024], [-0.025, 0.005, 0.043], [-0.027, 0.001, -0.027], [0.03, -0.008, 0.0], [-0.001, 0.003, 0.008], [0.035, -0.028, -0.006], [-0.021, 0.031, 0.005], [0.01, -0.017, -0.008], [-0.031, -0.013, 0.004], [-0.013, 0.012, 0.002], [0.18, -0.075, -0.035], [-3.887, 1.499, -0.35], [0.005, -0.003, -0.054], [0.004, 0.0, -0.025], [0.004, -0.003, -0.002], [-0.005, 0.012, -0.001], [0.023, 0.005, -0.004]]}